Conformers (calculated, gas phase, atoms numbered as in the SMILES, hydrogens last, from a machine-learned potential, ±0.004 eV)

CN(C)C(=O)c1ccoc1OC(=O)c1ccccc1N(C)CC#N

conformer: shape | ΔE (eV)
1: C1-N2-C4-O5 1°; N2-C4-C6-C7 78°; O9-C10-O11-C12 -102°; C10-O11-C12-O13 12°; O11-C12-C14-C15 -123° | 0.000
2: C1-N2-C4-O5 -161°; N2-C4-C6-C7 40°; O9-C10-O11-C12 75°; C10-O11-C12-O13 2°; O11-C12-C14-C15 128° | 0.074
3: C1-N2-C4-O5 157°; N2-C4-C6-C7 -34°; O9-C10-O11-C12 122°; C10-O11-C12-O13 -17°; O11-C12-C14-C15 -43° | 0.085
4: C1-N2-C4-O5 -2°; N2-C4-C6-C7 51°; O9-C10-O11-C12 -135°; C10-O11-C12-O13 5°; O11-C12-C14-C15 -148° | 0.126

CN(C)C(=O)c1nnnc(C#Cc2nnc(NO)s2)c1C#CCl

1: C1-N2-C4-O5 177°; N2-C4-C6-N7 -63°; N15-C16-N17-O18 -152°; C16-N17-O18-H31 -125° | 0.000
2: C1-N2-C4-O5 5°; N2-C4-C6-N7 60°; N15-C16-N17-O18 -152°; C16-N17-O18-H31 -126° | 0.020
3: C1-N2-C4-O5 -178°; N2-C4-C6-N7 59°; N15-C16-N17-O18 -152°; C16-N17-O18-H31 -126° | 0.020
4: C1-N2-C4-O5 178°; N2-C4-C6-N7 -59°; N15-C16-N17-O18 -152°; C16-N17-O18-H31 -125° | 0.021
5: C1-N2-C4-O5 -6°; N2-C4-C6-N7 -60°; N15-C16-N17-O18 -152°; C16-N17-O18-H31 -126° | 0.022